Geometry, calculated (gas phase, Å, at the energy minimum):

**Cc1ccc[nH]1, C5H7N**

13
C5H7N
C -0.53 -0.68 -1.73
C -0.10 -0.10 -0.43
C 0.49 1.11 -0.13
C 0.69 1.16 1.28
C 0.22 -0.02 1.80
N -0.25 -0.77 0.76
H 0.01 -1.61 -1.95
H -1.59 -0.90 -1.74
H -0.32 0.02 -2.53
H 0.74 1.87 -0.85
H 1.12 1.97 1.85
H 0.18 -0.38 2.81
H -0.65 -1.69 0.84

Rotational constants (GHz): 8.649, 3.457, 2.508

**N#CCCO/C=C/S, C5H7NOS**

15
C5H7NOS
N -3.77 0.22 0.36
C -2.67 0.57 0.38
C -1.27 0.97 0.43
C -0.44 -0.07 1.17
O 0.93 0.29 1.18
C 1.65 0.02 0.07
C 1.24 -0.57 -1.06
S 2.37 -0.70 -2.41
H -0.90 1.10 -0.59
H -1.19 1.93 0.93
H -0.74 -0.11 2.22
H -0.57 -1.06 0.74
H 2.67 0.35 0.19
H 0.22 -0.90 -1.22
H 2.49 -2.04 -2.41

Rotational constants (GHz): 3.363, 0.698, 0.603

**N#CCCO/C=C\S, C5H7NOS**

15
C5H7NOS
N -0.41 3.00 -2.70
C -0.49 2.05 -2.05
C -0.54 0.86 -1.21
C 0.84 0.53 -0.65
O 0.79 -0.64 0.15
C 0.25 -0.44 1.39
C -0.32 -1.43 2.07
S -0.53 -3.07 1.50
H -1.24 1.02 -0.39
H -0.90 0.02 -1.80
H 1.23 1.37 -0.07
H 1.54 0.32 -1.46
H 0.36 0.55 1.81
H -0.68 -1.25 3.07
H 0.11 -2.89 0.34

Rotational constants (GHz): 5.689, 0.596, 0.582

**CS(=O)(=O)C[P@H]c1ccncc1, C7H10NO2PS**

22
C7H10NO2PS
C 1.69 0.37 1.13
S 1.98 -1.18 0.35
O 1.09 -2.15 0.92
O 3.40 -1.41 0.36
C 1.52 -0.93 -1.37
P -0.23 -1.17 -1.89
C -1.11 -0.06 -0.74
C -1.73 -0.51 0.43
C -2.38 0.42 1.24
N -2.45 1.73 0.98
C -1.87 2.14 -0.15
C -1.21 1.30 -1.04
H 2.31 1.13 0.66
H 2.01 0.23 2.17
H 0.64 0.62 1.09
H 1.88 0.06 -1.66
H 2.13 -1.66 -1.90
H -0.44 -2.36 -1.16
H -1.67 -1.54 0.73
H -2.86 0.10 2.16
H -1.94 3.20 -0.36
H -0.78 1.70 -1.95

Rotational constants (GHz): 1.291, 0.509, 0.451

**C[Si](C)(CCC(N)=O)n1cccn1, C8H15N3OSi**

28
C8H15N3OSi
C 0.87 -1.93 0.60
Si -0.59 -0.88 0.15
C -2.18 -1.66 0.71
C -0.70 -0.48 -1.68
C 0.32 0.51 -2.26
C 1.72 -0.06 -2.21
N 2.56 0.55 -1.32
O 2.07 -0.99 -2.92
N -0.47 0.65 1.06
C -1.30 1.18 1.99
C -0.76 2.36 2.43
C 0.44 2.48 1.71
N 0.62 1.45 0.89
H 1.81 -1.41 0.40
H 0.87 -2.85 0.01
H 0.83 -2.19 1.65
H -2.33 -2.60 0.17
H -3.04 -1.03 0.52
H -2.15 -1.90 1.78
H -0.64 -1.42 -2.22
H -1.71 -0.09 -1.85
H 0.27 1.46 -1.73
H 0.09 0.68 -3.31
H 3.45 0.11 -1.18
H 2.15 1.07 -0.56
H -2.22 0.68 2.26
H -1.16 3.04 3.17
H 1.18 3.26 1.75

Rotational constants (GHz): 1.000, 0.560, 0.435

**NN1CCN(C2CC2)CC1, C7H15N3**

25
C7H15N3
N -1.77 0.70 -3.01
N -1.05 0.86 -1.79
C 0.24 0.20 -1.94
C 1.05 0.37 -0.67
N 0.33 -0.18 0.47
C 1.10 -0.07 1.67
C 0.83 -1.06 2.76
C 2.10 -1.14 1.95
C -0.96 0.49 0.61
C -1.77 0.31 -0.66
H -2.51 1.40 -3.02
H -2.22 -0.21 -3.03
H 0.10 -0.88 -2.13
H 0.75 0.64 -2.79
H 1.27 1.44 -0.53
H 2.00 -0.16 -0.76
H 1.37 0.95 1.98
H 0.90 -0.72 3.78
H 0.07 -1.79 2.56
H 2.16 -1.94 1.22
H 3.03 -0.87 2.42
H -0.84 1.56 0.81
H -1.49 0.04 1.46
H -1.98 -0.76 -0.81
H -2.72 0.84 -0.56

Rotational constants (GHz): 3.644, 0.745, 0.662